Calculated reaction thermochemistry (gas phase, 298.15 K, machine-learned potential, ±3 kJ/mol)

reaction: ΔH (kJ/mol)
O=C(O)c1cc(Cl)cc(C(=O)O)c1 + hydrogen chloride, Cl -> O=C(O)c1cccc(C(=O)O)c1 + chlorine, ClCl: 116.9
O=C(O)c1ccc(Cl)c(C(=O)O)c1 + hydrogen chloride, Cl -> O=C(O)c1cccc(C(=O)O)c1 + chlorine, ClCl: 98.4
Cc1cccc(C(=O)O)c1 + formic acid, O=CO -> O=C(O)c1cccc(C(=O)O)c1 + methane, C: -38.7
O=C(O)c1cc(C(=O)O)cc([N+](=O)[O-])c1 + water, O -> O=C(O)c1cccc(C(=O)O)c1 + nitric acid, O[N+](=O)[O-]: 115.3
C=C(C)C1(COC=CC(F)F)CC=CCC1 -> C=C(C)C(=C)COC=CC(F)F + 1,3-butadiene, C=CC=C: 144.3
CC1=C(COC=CC(F)F)CCCC1 -> C=C(C)C(=C)COC=CC(F)F + ethylene, C=C: 170.1
C=C(C)C(C)(Cl)COC=CC(F)F -> C=C(C)C(=C)COC=CC(F)F + hydrogen chloride, Cl: 54.4
C=C(COC=CC(F)F)C(C)(C)Br -> C=C(C)C(=C)COC=CC(F)F + hydrogen bromide, Br: 62.9
CCC(=O)CCCl -> CCC(=O)C=CCl + hydrogen, [H][H]: 122.7
CCC(O)(C#N)C=CCl -> CCC(=O)C=CCl + hydrogen cyanide, C#N: 35.4
CCC(=O)CC(Cl)Cl -> CCC(=O)C=CCl + hydrogen chloride, Cl: 49.5
CCC(O)(O)C=CCl -> CCC(=O)C=CCl + water, O: 14.0
CC(O)c1ccc2cc(C#N)oc2c1 -> C=Cc1ccc2cc(C#N)oc2c1 + water, O: 41.2
N#Cc1cc2ccc(C3CC=CCC3)cc2o1 -> C=Cc1ccc2cc(C#N)oc2c1 + 1,3-butadiene, C=CC=C: 157.5
CC(Cl)c1ccc2cc(C#N)oc2c1 -> C=Cc1ccc2cc(C#N)oc2c1 + hydrogen chloride, Cl: 57.8
C=Cc1ccc2cc(C(N)=O)oc2c1 -> C=Cc1ccc2cc(C#N)oc2c1 + water, O: 94.4